Relaxed molecules: calculated positions (Å); atoms in no particular order

atom x y z
C1 1.093 -2.922 -1.007
H2 0.089 3.088 0.445
C3 1.128 -0.061 -0.577
H4 0.280 -0.644 -0.242
C5 0.109 2.026 0.265
C6 1.102 1.369 -0.338
O7 -1.927 3.249 1.477
H8 -0.695 -4.116 -0.292
H9 2.366 -2.303 -2.541
C10 -1.980 2.061 1.318
C11 0.140 -3.553 -0.625
C12 -3.098 1.160 1.740
C13 2.241 -2.147 -1.467
H14 -3.499 0.645 0.869
H15 -2.718 0.406 2.425
O16 -0.999 1.334 0.711
C17 2.149 -0.672 -1.188
H18 2.998 -0.086 -1.524
H19 3.146 -2.544 -1.001
H20 1.945 1.963 -0.667
H21 -3.871 1.749 2.220

Bonds of each atom but hydrogen, with their lengths:
C1: C11 1.205, C13 1.459
C3: H4 1.082, C6 1.450, C17 1.338
C5: H2 1.077, C6 1.335, O16 1.380
C6: C3 1.450, C5 1.335, H20 1.082
O7: C10 1.200
C10: O7 1.200, C12 1.497, O16 1.364
C11: C1 1.205, H8 1.061
C12: C10 1.497, H14 1.088, H15 1.087, H21 1.084
C13: C1 1.459, H9 1.092, C17 1.504, H19 1.093
O16: C5 1.380, C10 1.364
C17: C3 1.338, C13 1.504, H18 1.085

Double bonds: C3=C17, C5=C6, O7=C10
Triple bond: C1#C11

SMILES: C#CC/C=C/C=C\OC(C)=O

Atoms in the order of the SMILES: C11, C1, C13, C17, C3, C6, C5, O16, C10, C12, O7


atom x y z
C1 -2.029 -1.732 -1.375
H2 -3.976 1.049 0.455
H3 -1.383 2.667 0.254
C4 -2.112 -0.004 0.321
C5 0.336 2.715 1.619
C6 -1.448 0.810 1.401
H7 1.981 -2.104 0.929
H8 3.620 -2.680 0.603
H9 0.901 2.575 -0.518
C10 3.007 -1.790 0.722
H11 0.384 3.793 1.606
C12 1.487 0.733 0.435
H13 3.359 -1.241 1.596
C14 0.693 1.967 0.352
H15 0.648 2.255 2.547
H16 3.851 -0.672 -2.455
C17 -3.339 -1.447 -1.746
C18 2.291 0.299 -0.547
H19 -3.813 -2.005 -2.542
C20 -0.741 2.024 0.845
H21 1.406 0.153 1.348
C22 3.812 -1.291 -1.569
H23 -0.743 0.189 1.955
H24 -5.056 -0.216 -1.364
H25 -2.203 1.142 2.117
C26 3.070 -0.935 -0.510
H27 -1.479 -2.513 -1.881
C28 -3.425 0.271 -0.061
C29 -4.037 -0.442 -1.085
H30 4.390 -2.204 -1.571
H31 2.370 0.887 -1.456
H32 -0.399 -1.235 -0.076
C33 -1.422 -1.014 -0.350

Bonds of each atom but hydrogen, with their lengths:
C1: C17 1.391, H27 1.081, C33 1.391
C4: C6 1.507, C28 1.395, C33 1.395
C5: H11 1.079, C14 1.514, H15 1.082, C20 1.495
C6: C4 1.507, C20 1.511, H23 1.091, H25 1.092
C10: H7 1.093, H8 1.087, H13 1.090, C26 1.501
C12: C14 1.470, C18 1.341, H21 1.085
C14: C5 1.514, H9 1.082, C12 1.470, C20 1.517
C17: C1 1.391, H19 1.082, C29 1.391
C18: C12 1.341, C26 1.460, H31 1.085
C20: H3 1.084, C5 1.495, C6 1.511, C14 1.517
C22: H16 1.082, C26 1.341, H30 1.081
C26: C10 1.501, C18 1.460, C22 1.341
C28: H2 1.084, C4 1.395, C29 1.390
C29: C17 1.391, H24 1.080, C28 1.390
C33: C1 1.391, C4 1.395, H32 1.082

Double bonds: C12=C18, C22=C26
Aromatic bonds: C1:C17, C1:C33, C4:C28, C4:C33, C17:C29, C28:C29

SMILES: C=C(C)/C=C/[C@@H]1C[C@@H]1Cc1ccccc1

Atoms in the order of the SMILES: C22, C26, C10, C18, C12, C14, C5, C20, C6, C4, C28, C29, C17, C1, C33


atom x y z
C1 -0.484 1.276 1.558
C2 -0.114 -0.719 2.705
C3 -1.269 -3.766 3.126
O4 0.350 0.212 1.755
F5 -1.755 -4.334 4.213
H6 -1.117 1.526 2.402
O7 -1.678 -2.483 3.112
F8 -1.693 -4.456 2.068
C9 0.532 2.476 -3.134
C10 -1.121 -1.662 2.117
H11 0.752 -1.278 3.057
H12 -0.860 3.375 -1.792
C13 -0.098 2.615 -1.909
H14 1.678 1.720 -5.325
N15 2.196 1.392 -4.528
H16 2.619 -0.066 -2.350
H17 2.593 0.483 -4.699
H18 1.499 0.187 -0.188
C19 -1.523 -1.716 0.858
H20 -1.089 -1.041 0.135
H21 -0.562 -0.214 3.566
C22 1.514 1.500 -3.314
C23 1.214 0.828 -1.007
F24 0.063 -3.871 3.151
H25 -1.197 2.834 0.452
C26 -0.515 1.994 0.431
C27 0.217 1.796 -0.817
H28 0.267 3.128 -3.957
H29 -2.275 -2.423 0.544
C30 1.848 0.685 -2.232

Bonds of each atom but hydrogen, with their lengths:
C1: O4 1.366, H6 1.084, C26 1.337
C2: O4 1.409, C10 1.500, H11 1.089, H21 1.094
C3: F5 1.319, O7 1.347, F8 1.332, F24 1.336
O4: C1 1.366, C2 1.409
F5: C3 1.319
O7: C3 1.347, C10 1.405
F8: C3 1.332
C9: C13 1.385, C22 1.396, H28 1.083
C10: C2 1.500, O7 1.405, C19 1.323
C13: C9 1.385, H12 1.083, C27 1.401
N15: H14 1.006, H17 1.007, C22 1.397
C19: C10 1.323, H20 1.080, H29 1.079
C22: C9 1.396, N15 1.397, C30 1.395
C23: H18 1.078, C27 1.403, C30 1.387
F24: C3 1.336
C26: C1 1.337, H25 1.082, C27 1.460
C27: C13 1.401, C23 1.403, C26 1.460
C30: H16 1.083, C22 1.395, C23 1.387

Double bonds: C1=C26, C10=C19
Aromatic bonds: C9:C13, C9:C22, C13:C27, C22:C30, C23:C27, C23:C30

SMILES: C=C(CO/C=C\c1ccc(N)cc1)OC(F)(F)F

Atoms in the order of the SMILES: C19, C10, C2, O4, C1, C26, C27, C23, C30, C22, N15, C9, C13, O7, C3, F5, F8, F24